**Deprotonation enthalpies, computed (gas phase, 298.15 K, ±3 kJ/mol)**

CC(C)(CC(F)F)OC12CCCC1CCC(NN)C2

| ion formed | atom | deprotonation enthalpy (kJ/mol) |
| --- | --- | --- |
| CC(C)(CC(F)F)OC12CCCC1CCC(N[NH-])C2 | N | 1607.3 |
| CC(C)(CC(F)F)OC12CCCC1CCC([N-]N)C2 | N | 1613.8 |

CC(C)(CC(N)=O)OB(O)C1CCSCc2ccccc2C1

| ion formed | atom | deprotonation enthalpy (kJ/mol) |
| --- | --- | --- |
| CC(C)(CC(N)=O)OB([O-])C1CCSCc2ccccc2C1 | O | 1418.0 |
| CC(C)(CC([NH-])=O)OB(O)C1CCSCc2ccccc2C1 | N | 1425.6 |
| CC(C)([CH-]C(N)=O)OB(O)C1CCSCc2ccccc2C1 | C | 1456.2 |

CC(C)(CC=O)Cc1c[nH]nn1

| ion formed | atom | deprotonation enthalpy (kJ/mol) |
| --- | --- | --- |
| CC(C)(CC=O)Cc1c[n-]nn1 | N | 1405.0 |
| CC(C)([CH-]C=O)Cc1c[nH]nn1 | C | 1478.7 |